Distorted molecules, calculated positions (Å) and forces (meV/Å, ±9). Atoms in the order of the SMILES, hydrogens last

# CC(=O)Cc1ccc(C=O)[nH]1

Energy above the relaxed shape: 5174 meV

atom x y z Fx Fy Fz
C1 -1.348 -1.775 2.755 -4173 185 -6536
C2 -0.440 -1.209 1.686 2514 3451 1232
O3 0.562 -0.605 2.094 -822 -944 -881
C4 -0.705 -1.228 0.121 -2204 -1569 3170
C5 -0.298 -0.067 -0.658 1868 -222 2606
C6 -0.745 0.578 -1.744 -13821 -10410 569
C7 -0.019 1.455 -2.102 9376 9029 -4211
C8 1.181 1.495 -1.364 -5620 -2625 1012
C9 2.273 2.213 -1.448 8836 6135 4176
O10 3.282 2.282 -0.394 -4976 -979 -5259
N11 0.801 0.627 -0.374 3923 -1177 1669
H12 -1.477 -2.760 2.225 -574 84 1521
H13 -2.445 -1.187 2.547 2929 -1681 1073
H14 -0.973 -1.782 3.703 895 94 2205
H15 -1.785 -1.474 0.123 261 526 -826
H16 -0.262 -2.183 -0.094 653 -330 -913
H17 -1.782 0.228 -2.176 2212 1062 561
H18 -0.060 2.049 -2.900 -775 2194 -3114
H19 2.398 3.134 -2.202 -420 -2563 1226
H20 1.504 0.372 0.293 -82 -260 720

# C=C(Cl)CO/C=C/[C@@H]1CO1

Energy above the relaxed shape: 261 meV

atom x y z Fx Fy Fz
C1 1.975 -0.621 1.762 -4 -7 -5
C2 2.204 0.413 0.966 -8 16 1
Cl3 2.757 1.936 1.588 6 0 6
C4 2.053 0.448 -0.528 43 -5 1
O5 1.525 -0.746 -1.063 -31 -22 9
C6 0.176 -0.893 -1.025 -1 20 4
C7 -0.720 -0.109 -0.421 -117 196 -65
C8 -2.156 -0.407 -0.525 -1095 480 119
C9 -3.245 0.625 -0.376 5717 675 2736
O10 -2.914 -0.322 0.694 -402 230 -776
H11 1.627 -1.548 1.333 -3 -6 -5
H12 2.120 -0.553 2.828 3 6 4
H13 1.435 1.302 -0.816 -7 12 -4
H14 3.036 0.574 -0.980 -19 -1 6
H15 -0.121 -1.772 -1.579 -3 -14 -10
H16 -0.436 0.743 0.181 4 -8 -6
H17 -2.419 -1.259 -1.142 68 -128 46
H18 -2.844 1.643 -0.113 -819 -975 -480
H19 -4.130 0.539 -0.824 -3333 -468 -1580

# COC(=O)CC(=O)OC(=O)Cc1ccc(N)cc1

Energy above the relaxed shape: 794 meV

atom x y z Fx Fy Fz
C1 -1.625 1.549 1.417 -495 -65 -2105
O2 -1.295 1.396 -0.021 611 620 1949
C3 -2.359 1.271 -0.793 3402 302 -1737
O4 -3.457 1.209 -0.423 -3770 -188 1036
C5 -1.877 1.246 -2.238 -1360 -1771 -229
C6 -0.827 0.191 -2.465 3639 1814 -1918
O7 0.241 0.407 -3.060 -2051 -21 966
O8 -1.135 -0.999 -2.039 -1243 -2007 938
C9 -0.286 -2.143 -2.057 -2192 -2095 -1091
O10 -0.824 -3.213 -2.333 1358 2836 749
C11 1.114 -1.940 -1.650 314 -23 899
C12 1.232 -1.164 -0.361 -932 -1957 1992
C13 0.690 -1.707 0.882 -552 -1340 -3730
C14 0.763 -1.063 2.036 795 2114 2138
C15 1.481 0.196 2.096 -565 -1031 413
N16 1.512 0.880 3.308 397 477 90
C17 2.061 0.709 0.958 -472 -715 177
C18 1.911 -0.015 -0.237 1542 2392 -1658
H19 -2.313 2.350 1.566 -466 597 -161
H20 -2.081 0.653 1.718 -518 -1165 570
H21 -0.741 1.731 1.930 1641 184 613
H22 -2.754 0.922 -2.838 455 406 216
H23 -1.517 2.191 -2.579 282 530 -71
H24 1.547 -2.931 -1.570 73 -101 68
H25 1.623 -1.396 -2.413 298 353 -654
H26 0.131 -2.648 0.795 273 308 210
H27 0.302 -1.461 2.948 246 194 -397
H28 2.297 1.527 3.380 -487 -386 152
H29 1.409 0.297 4.126 119 124 -107
H30 2.592 1.647 0.997 87 48 -131
H31 2.367 0.435 -1.154 -430 -435 813

# CC(C)(C)/C=C/c1ccc(C(F)(F)F)cc1

Energy above the relaxed shape: 2158 meV

atom x y z Fx Fy Fz
C1 1.626 3.057 1.037 -127 6397 -2944
C2 0.669 2.174 1.592 -1227 -3110 3640
C3 -0.537 2.957 2.174 1928 -172 2853
C4 1.424 1.442 2.808 -391 -262 -1395
C5 0.106 1.150 0.616 983 2406 -448
C6 0.304 -0.151 0.556 989 -187 2033
C7 -0.201 -1.033 -0.448 1479 -2514 -69
C8 0.396 -2.356 -0.476 -6791 3885 -5579
C9 -0.083 -3.176 -1.489 1104 -741 1255
C10 -1.042 -2.839 -2.387 -817 1178 -629
C11 -1.550 -3.729 -3.436 2003 -4643 282
F12 -2.141 -3.198 -4.422 -1137 1735 -1695
F13 -2.389 -4.708 -2.974 283 737 322
F14 -0.497 -4.507 -4.009 -940 1255 910
C15 -1.571 -1.571 -2.333 -2132 446 -2679
C16 -1.149 -0.697 -1.406 -498 2600 1994
H17 2.050 3.925 1.645 -953 -1365 103
H18 1.149 3.709 0.152 711 -1367 1474
H19 2.469 2.677 0.598 1984 -1669 -1033
H20 -1.176 2.279 2.759 -84 176 -550
H21 -1.055 3.480 1.421 -739 640 -772
H22 -0.121 3.683 2.984 -716 -862 -1557
H23 0.712 0.796 3.318 167 -266 23
H24 1.735 2.193 3.514 258 304 203
H25 2.330 0.857 2.456 -1148 693 393
H26 -0.287 1.699 -0.226 -718 -234 -328
H27 0.949 -0.570 1.375 -869 49 -931
H28 1.084 -2.590 0.133 4895 -1899 4387
H29 0.297 -4.145 -1.551 691 -1497 -130
H30 -2.344 -1.225 -3.104 1167 -687 1293
H31 -1.658 0.296 -1.280 643 -1027 -427